A distorted molecule, calculated positions (Å) and forces (eV/Å, ±0.009). Atoms in the order of the SMILES, hydrogens last

CP(C)CC(=O)Cc1ccco1:

Energy above the relaxed shape: 1.170 eV

25
positions, forces
C -1.224 2.914 0.710 -0.625 2.562 -2.579
P -0.697 1.606 -0.418 0.448 -0.231 -0.609
C 0.521 2.564 -1.419 0.514 -4.094 -1.202
C 0.497 0.698 0.739 0.415 1.316 -1.920
C -0.357 -0.060 1.660 1.416 -3.157 -2.542
O -0.435 0.274 2.769 -1.071 1.603 4.732
C -0.990 -1.417 1.206 1.226 2.523 -2.070
C -0.107 -2.076 0.163 -3.955 0.236 -0.412
C -0.382 -2.334 -1.167 2.856 -0.775 0.976
C 0.806 -3.145 -1.613 -1.358 1.800 2.131
C 1.544 -3.266 -0.467 0.940 -1.166 -0.813
O 0.968 -2.684 0.622 1.354 -0.425 -0.543
H -1.798 2.513 1.461 -1.289 -0.871 1.903
H -0.415 3.497 1.115 0.430 0.114 0.259
H -1.916 3.679 0.139 1.271 -1.533 0.916
H 1.207 3.040 -0.806 1.459 0.992 1.074
H 1.057 1.810 -2.133 -0.671 1.188 1.455
H 0.072 3.211 -2.082 -1.251 1.646 -1.153
H 1.169 0.093 0.097 -0.527 0.136 0.384
H 1.086 1.461 1.271 -0.242 -0.439 0.014
H -1.907 -1.021 0.773 -0.289 -0.674 -0.416
H -1.206 -1.984 2.058 -0.142 -0.903 1.152
H -1.202 -1.944 -1.714 -0.405 0.117 -0.368
H 1.091 -3.413 -2.600 0.051 -0.378 -0.388
H 2.483 -3.800 -0.291 -0.555 0.414 0.020